## Bond strengths of CC(=O)Nc1ncco1 (computed, isolated molecules, 298.15 K, ±2 kJ/mol)

bond: radicals formed, bond dissociation enthalpy (kJ/mol)
C-H: CC(=O)Nc1nc[c]o1 + [H] (hydrogen atom), 512.0
C-H: CC(=O)Nc1n[c]co1 + [H] (hydrogen atom), 499.2
C-N: CC([NH])=O + [c]1ncco1, 494.1
C-H: [CH2]C(=O)Nc1ncco1 + [H] (hydrogen atom), 409.8
N-H: CC(=O)[N]c1ncco1 + [H] (hydrogen atom), 393.3
C-C: [CH3] (methyl radical) + O=[C]Nc1ncco1, 377.8
C-N: C[C]=O (acetyl radical) + [NH]c1ncco1, 326.4